Geometry and vibrations, computed (gas phase, Å, at the energy minimum)

Nc1cccc2cnc(C[C@H]3CCCCCOC3)nc12, C16H21N3O:

41
Nc1cccc2cnc(C[C@H]3CCCCCOC3)nc12 C16H21N3O
N -3.1933 -0.8169 -2.9391
C -2.0028 -0.9651 -3.6186
C -1.8792 -1.6850 -4.7905
C -0.6278 -1.8609 -5.4144
C 0.5166 -1.3253 -4.8789
C 0.4168 -0.5793 -3.6845
C 1.5158 0.0344 -3.0402
N 1.4075 0.7295 -1.9351
C 0.1527 0.8519 -1.4066
C 0.0679 1.6267 -0.1277
C 0.8042 0.9410 1.0309
C 0.8401 1.8772 2.2419
C 1.6672 1.3773 3.4371
C 0.8503 0.7876 4.5927
C -0.2595 -0.1857 4.2093
C 0.2006 -1.4240 3.4606
O 0.9101 -1.1484 2.2678
C 0.1781 -0.4219 1.2955
N -0.9459 0.3368 -1.9098
C -0.8264 -0.3910 -3.0542
H -3.1736 -0.0862 -2.2462
H -4.0285 -0.8493 -3.4958
H -2.7604 -2.1311 -5.2324
H -0.5799 -2.4342 -6.3294
H 1.4795 -1.4610 -5.3512
H 2.5089 -0.0619 -3.4675
H 0.5180 2.6077 -0.2899
H -0.9838 1.7687 0.1236
H 1.8355 0.7637 0.7127
H -0.1834 2.1085 2.5565
H 1.2617 2.8222 1.8925
H 2.3897 0.6442 3.0829
H 2.2420 2.2118 3.8428
H 1.5342 0.2957 5.2892
H 0.3897 1.6103 5.1457
H -0.7661 -0.5247 5.1167
H -1.0201 0.3345 3.6241
H -0.6632 -2.0638 3.2422
H 0.8940 -1.9976 4.0762
H -0.8684 -0.3064 1.5967
H 0.1813 -1.0099 0.3744

Harmonic vibrations (cm^-1): 19, 26, 39, 99, 112, 147, 166, 183, 209, 236, 243, 270, 303, 314, 329, 363, 385, 390, 396, 425, 453, 470, 493, 514, 527, 543, 562, 579, 594, 601, 723, 745, 747, 764, 782, 813, 828, 852, 861, 868, 883, 887, 906, 926, 956, 975, 980, 983, 1013, 1038, 1043, 1063, 1095, 1106, 1127, 1133, 1149, 1154, 1164, 1192, 1204, 1220, 1226, 1242, 1276, 1283, 1300, 1304, 1315, 1327, 1333, 1337, 1361, 1365, 1383, 1388, 1395, 1408, 1409, 1416, 1424, 1432, 1446, 1476, 1482, 1488, 1499, 1502, 1508, 1513, 1518, 1529, 1610, 1626, 1649, 1666, 2987, 3008, 3009, 3018, 3035, 3037, 3042, 3046, 3056, 3059, 3063, 3072, 3089, 3101, 3102, 3146, 3176, 3187, 3204, 3566, 3689
Zero-point energy: 928.9 kJ/mol
Entropy at 298.15 K (vibrations below 60 cm^-1 counted as 60): 548.5 J/(mol K)
Rotational constants (GHz): 0.803, 0.157, 0.148

CC(C)/C=C(/O)CC(=O)O, C7H12O3:

22
CC(C)/C=C(/O)CC(=O)O C7H12O3
C 1.5836 0.8213 -1.7101
C 0.1514 0.4162 -1.3637
C -0.6802 0.2638 -2.6370
C 0.1472 -0.8632 -0.5829
C -0.3028 -1.0703 0.6563
O -0.2990 -2.3387 1.1710
C -0.9149 -0.0264 1.5497
C -0.2687 0.0112 2.9091
O 0.0975 -0.9599 3.5286
O -0.1611 1.2548 3.3960
H 2.1744 0.9818 -0.8095
H 2.0683 0.0372 -2.2939
H 1.5962 1.7375 -2.3012
H -0.2906 1.2170 -0.7681
H -1.7122 0.0052 -2.4047
H -0.2689 -0.5281 -3.2650
H -0.6756 1.1877 -3.2158
H 0.5421 -1.7364 -1.0934
H -0.1731 -2.2670 2.1271
H -0.8785 0.9619 1.1070
H -1.9651 -0.2799 1.7243
H 0.2300 1.1743 4.2763

Harmonic vibrations (cm^-1): 22, 33, 57, 129, 175, 231, 233, 256, 310, 378, 391, 451, 472, 512, 534, 557, 587, 671, 718, 851, 876, 895, 922, 928, 963, 973, 999, 1138, 1144, 1171, 1205, 1223, 1262, 1290, 1314, 1338, 1358, 1400, 1417, 1422, 1439, 1464, 1493, 1496, 1509, 1516, 1754, 1797, 3029, 3031, 3036, 3050, 3101, 3108, 3115, 3117, 3145, 3166, 3704, 3756
Zero-point energy: 488.3 kJ/mol
Entropy at 298.15 K (vibrations below 60 cm^-1 counted as 60): 437.3 J/(mol K)
Rotational constants (GHz): 2.182, 0.681, 0.594

CO[N@]1C[C@H]1C#N, C4H6N2O:

13
CO[N@]1C[C@H]1C#N C4H6N2O
C 1.0060 -1.8476 0.0912
O 0.1143 -1.1109 -0.7287
N -0.6154 -0.2326 0.1267
C -1.3000 0.7236 -0.7270
C -0.0531 1.1417 -0.0363
C -0.0957 1.9802 1.1332
N -0.1348 2.6652 2.0642
H 0.4583 -2.3900 0.8598
H 1.7388 -1.1886 0.5611
H 1.5104 -2.5414 -0.5745
H -1.2203 0.5437 -1.7882
H -2.2527 1.0591 -0.3487
H 0.8442 1.1975 -0.6330

Harmonic vibrations (cm^-1): 78, 132, 175, 222, 310, 409, 490, 509, 535, 798, 821, 845, 992, 1029, 1100, 1116, 1139, 1150, 1188, 1219, 1244, 1380, 1466, 1485, 1490, 1519, 2298, 3027, 3107, 3155, 3158, 3204, 3261
Zero-point energy: 263.5 kJ/mol
Entropy at 298.15 K (vibrations below 60 cm^-1 counted as 60): 350.4 J/(mol K)
Rotational constants (GHz): 5.879, 1.688, 1.407